A distorted molecule, calculated positions (Å), relaxed positions (Å), forces (eV/Å, ±0.009) and work on the way back, half of force times distance (eV). Atoms in the order of the SMILES, hydrogens last

# COc1ccc([C@@H](Br)CC=O)cc1

atom x y z x0 y0 z0 Fx Fy Fz work
C1 1.780 1.752 3.252 1.832 1.825 3.275 2.983 2.587 -0.308 0.168
O2 2.260 1.073 2.051 2.303 1.129 2.137 2.254 2.007 5.221 0.329
C3 1.369 0.817 1.189 1.389 0.830 1.179 -0.239 -1.587 -3.732 0.006
C4 0.071 1.122 1.272 0.036 1.144 1.253 -4.714 0.564 -1.346 0.101
C5 -0.868 0.806 0.216 -0.808 0.785 0.203 8.616 -2.159 -0.716 0.286
C6 -0.290 0.118 -0.898 -0.327 0.118 -0.914 -3.305 0.727 -0.356 0.064
C7 -1.235 -0.319 -2.008 -1.270 -0.297 -2.000 -2.188 1.761 0.731 0.061
Br8 -0.758 0.533 -3.764 -0.743 0.509 -3.720 -0.117 -0.384 0.611 0.017
C9 -1.379 -1.783 -2.183 -1.354 -1.800 -2.195 2.498 -2.165 -1.319 0.058
C10 -2.053 -2.516 -1.090 -2.076 -2.484 -1.064 -1.609 1.689 2.000 0.072
O11 -2.719 -1.898 -0.247 -2.716 -1.906 -0.219 0.961 -1.400 -1.051 -0.008
C12 1.038 -0.173 -1.015 1.036 -0.189 -0.974 1.101 1.131 3.269 0.057
C13 1.882 0.172 0.046 1.886 0.162 0.056 0.216 -0.794 -0.695 0.001
H14 1.332 2.772 3.064 1.400 2.789 2.998 0.626 -1.021 -0.423 0.027
H15 1.058 1.252 3.793 1.090 1.238 3.817 -1.361 -1.702 0.814 0.000
H16 2.688 1.945 3.928 2.699 1.985 3.906 -1.267 -0.560 -1.227 -0.005
H17 -0.413 1.660 2.061 -0.373 1.656 2.109 0.409 0.110 0.647 0.023
H18 -1.820 0.982 0.275 -1.863 1.016 0.270 -5.164 1.057 0.365 0.128
H19 -2.299 0.068 -1.779 -2.258 0.109 -1.808 1.777 -0.260 -0.440 0.037
H20 -0.324 -2.247 -2.296 -0.360 -2.240 -2.301 -1.503 0.499 -0.019 0.029
H21 -1.926 -2.082 -3.094 -1.895 -2.045 -3.114 0.269 0.328 0.102 0.009
H22 -2.001 -3.617 -1.066 -2.009 -3.587 -1.062 0.078 0.152 -0.090 0.002
H23 1.453 -0.676 -1.807 1.439 -0.685 -1.847 0.630 -1.029 -1.958 0.039
H24 2.954 -0.128 0.055 2.942 -0.064 0.014 -0.948 0.451 -0.078 0.022

Sum of the work: 1.524 eV. Energy above the relaxed shape: 1.480 eV